**Dissociation curves of [C-]#[N+]CC(=C)C and c1ccsc1, C···S, computed (gas phase, molecules kept rigid in the shapes that they have in contact, zero with the same shapes far apart, ±0.1 kcal/mol)**

| distance (Å) | energy (kcal/mol) |
| --- | --- |
| 3.20 | -2.6 |
| 3.40 | -4.4 |
| 3.60 | -4.9 |
| 3.80 | -4.6 |
| 4.00 | -4.1 |
| 4.30 | -3.2 |
| 4.60 | -2.4 |
| 5.10 | -1.5 |
| 5.60 | -0.9 |
| 6.60 | -0.4 |
| 7.60 | -0.2 |
| 9.60 | 0.0 |